A relaxed molecule, calculated positions (Å). Atoms in the order of the SMILES, hydrogens last

## CC(C)(C)CC(=O)O/N=C/C(N)=O

Double bonds: C6=O7, N9=C10, C11=O13

atom x y z
C1 1.079 -1.618 -0.446
C2 -0.390 -2.012 -0.308
C3 -1.044 -2.059 -1.685
C4 -0.487 -3.387 0.347
C5 -1.129 -1.015 0.611
C6 -1.009 0.406 0.142
O7 -1.608 0.923 -0.751
O8 -0.053 1.055 0.906
N9 0.170 2.365 0.472
C10 1.048 2.927 1.203
C11 1.430 4.340 0.894
N12 0.796 4.892 -0.159
O13 2.265 4.901 1.579
H14 1.562 -1.550 0.530
H15 1.190 -0.655 -0.945
H16 1.610 -2.363 -1.038
H17 -1.016 -1.089 -2.177
H18 -2.089 -2.366 -1.609
H19 -0.525 -2.781 -2.317
H20 -1.530 -3.686 0.473
H21 0.005 -4.138 -0.272
H22 -0.009 -3.391 1.328
H23 -0.733 -1.094 1.623
H24 -2.191 -1.261 0.626
H25 1.539 2.446 2.041
H26 1.009 5.840 -0.407
H27 0.107 4.368 -0.667